Heats of reaction (calculated, isolated molecules, 298.15 K, machine-learned potential, ±4 kJ/mol)

reaction                                                                                                                 heat of reaction (kJ/mol)  Gibbs energy of reaction (kJ/mol)
CC(=O)c1cccc2ccc(C(C)(C)C)c([N+](=O)[O-])c12 + O (water) ⇌ CC(=O)c1cccc2ccc(C(C)(C)C)cc12 + O[N+](=O)[O-] (nitric acid)  72                         63
CC(=O)c1cccc2ccc(C(C)(C)C)c(Cl)c12 + Cl (hydrogen chloride) ⇌ CC(=O)c1cccc2ccc(C(C)(C)C)cc12 + ClCl (chlorine)           79                         74
CC(=O)O (acetic acid) + CN(C)c1ccc(N)cc1 ⇌ CC(=O)Nc1ccc(N(C)C)cc1 + O (water)                                            -11                        -5
CN(C)c1ccc(NC(=O)CCl)cc1 + Cl (hydrogen chloride) ⇌ CC(=O)Nc1ccc(N(C)C)cc1 + ClCl (chlorine)                             115                        109